## Computed bond dissociation enthalpies of NCCC(=O)Br (gas phase, 298.15 K, some bonds left out, from a machine-learned potential, ±0.018 eV)

bond  radicals formed                        bond dissociation enthalpy (eV)
C-Br  NCC[C]=O + [Br] (bromine atom)         3.031
C-C   [CH2]N + [CH2]C(=O)Br                  3.449
C-N   [NH2] (amino radical) + [CH2]CC(=O)Br  3.770
C-H   N[CH]CC(=O)Br + [H] (hydrogen atom)    3.994
C-H   NC[CH]C(=O)Br + [H] (hydrogen atom)    4.087
N-H   [NH]CCC(=O)Br + [H] (hydrogen atom)    4.383